**Tautomers (computed, isolated molecules, 298.15 K, ±0.4 kcal/mol)**

{"tautomer_a": "O=Cc1cc(S)[nH]n1", "tautomer_b": "O=Cc1cc(S)n[nH]1", "delta_h_a_to_b_kcal_per_mol": -0.2, "delta_g_a_to_b_kcal_per_mol": -0.3, "b_at_equilibrium": 61}
{"tautomer_a": "O=Cc1cc(S)[nH]n1", "tautomer_b": "O=CC1CC(=S)N=N1", "delta_h_a_to_b_kcal_per_mol": 31.8, "delta_g_a_to_b_kcal_per_mol": 31.8, "b_at_equilibrium": "<1"}
{"tautomer_a": "O=Cc1cc(S)[nH]n1", "tautomer_b": "O=CC1=NNC(=S)C1", "delta_h_a_to_b_kcal_per_mol": 8.8, "delta_g_a_to_b_kcal_per_mol": 9.1, "b_at_equilibrium": "<1"}
{"tautomer_a": "O=Cc1cc(S)[nH]n1", "tautomer_b": "OC=C1C=C(S)N=N1", "delta_h_a_to_b_kcal_per_mol": 22.1, "delta_g_a_to_b_kcal_per_mol": 22.3, "b_at_equilibrium": "<1"}
{"tautomer_a": "O=Cc1cc([N+](=O)[O-])n[nH]1", "tautomer_b": "O=CC1=CC(=[N+]([O-])O)N=N1", "delta_h_a_to_b_kcal_per_mol": 25.7, "delta_g_a_to_b_kcal_per_mol": 26.1, "b_at_equilibrium": "<1"}
{"tautomer_a": "O=Cc1cc([N+](=O)[O-])n[nH]1", "tautomer_b": "O=CC1=CC([N+](=O)[O-])N=N1", "delta_h_a_to_b_kcal_per_mol": 33.9, "delta_g_a_to_b_kcal_per_mol": 33.3, "b_at_equilibrium": "<1"}
{"tautomer_a": "O=Cc1cc([N+](=O)[O-])n[nH]1", "tautomer_b": "O=Cc1cc([N+](=O)[O-])[nH]n1", "delta_h_a_to_b_kcal_per_mol": 0.4, "delta_g_a_to_b_kcal_per_mol": 0.5, "b_at_equilibrium": 29}
{"tautomer_a": "O=Cc1cc([N+](=O)[O-])n[nH]1", "tautomer_b": "O=[N+]([O-])C1=CC(=CO)N=N1", "delta_h_a_to_b_kcal_per_mol": 23.6, "delta_g_a_to_b_kcal_per_mol": 23.8, "b_at_equilibrium": "<1"}